Computed electron affinities of radicals (gas phase, 298.15 K, ±0.02 eV):

radical: anion, electron affinity (eV)
- N#Cc1cc(C[NH])n[nH]1: N#Cc1cc(C[NH-])n[nH]1, 1.293
- N#C[C]1CCC(Cl)C1: N#C[C-]1CCC(Cl)C1, 1.480
- C=C[C]1CC(C(C)(C)C)OC1=O: C=C[C-]1CC(C(C)(C)C)OC1=O, 1.902
- [CH2]C(=O)OCPc1ccc(F)cc1: [CH2-]C(=O)OCPc1ccc(F)cc1, 2.191
- [CH2]C(=O)OC=CCOC=C: C=COCC=COC([CH2-])=O, 2.328
- [C]#Cc1cnc(C(C)C)nc1: [C-]#Cc1cnc(C(C)C)nc1, 3.560
- N#CC1=CC(CN)=N[N]1: N#Cc1cc(CN)n[n-]1, 3.789